Computed bond dissociation enthalpies (isolated molecules, 298.15 K, from a machine-learned potential, ±0.5 kcal/mol)

C1CC2SCSCC2N1

bond	radicals formed	bond dissociation enthalpy (kcal/mol)
C-H	[CH]1CNC2CSCSC12 + [H]	98.2
C-H	[CH]1SCSC2CCNC12 + [H]	93.1
N-H	C1CC2SCSCC2[N]1 + [H]	92.5
C-H	[CH]1CC2SCSCC2N1 + [H]	91.2
C-H	C1C[C]2SCSCC2N1 + [H]	91.2
C-H	[CH]1SCC2NCCC2S1 + [H]	87.2
C-H	C1CC2SCSC[C]2N1 + [H]	86.9

C1CCC2CC2C1

bond	radicals formed	bond dissociation enthalpy (kcal/mol)
C-H	[CH]1C2CCCCC12 + [H]	107.9
C-H	C1CCC2C[C]2C1 + [H]	104.9
C-H	[CH]1CCC2CC2C1 + [H]	97.4
C-H	[CH]1CCCC2CC12 + [H]	94.4

C1CCC2CC2CC1

bond	radicals formed	bond dissociation enthalpy (kcal/mol)
C-H	[CH]1C2CCCCCC12 + [H]	108.3
C-H	C1CC[C]2CC2CC1 + [H]	104.9
C-H	[CH]1CCC2CC2CC1 + [H]	98.5
C-H	[CH]1CCCC2CC2C1 + [H]	98.4
C-H	[CH]1CCCCC2CC12 + [H]	96.2

C1CCC2CC2CNC1

bond	radicals formed	bond dissociation enthalpy (kcal/mol)
C-H	[CH]1C2CCCCNCC12 + [H]	108.3
C-H	C1CCC2C[C]2CNC1 + [H]	105.7
C-H	C1CC[C]2CC2CNC1 + [H]	105.3
C-H	[CH]1CCNCC2CC2C1 + [H]	97.6
C-H	[CH]1CCC2CC2CNC1 + [H]	96.5
C-H	[CH]1CCCNCC2CC12 + [H]	96.2
N-H	C1CCC2CC2C[N]C1 + [H]	94.7
C-H	[CH]1CCCC2CC2CN1 + [H]	89.8
C-H	[CH]1NCCCCC2CC12 + [H]	88.7

C1CCC2CC2NC1

bond	radicals formed	bond dissociation enthalpy (kcal/mol)
C-H	[CH]1C2CCCCNC12 + [H]	106.7
C-H	C1CC[C]2CC2NC1 + [H]	102.3
C-H	C1CCC2C[C]2NC1 + [H]	97.8
C-H	[CH]1CCC2CC2NC1 + [H]	97.1
C-H	[CH]1CCNC2CC2C1 + [H]	96.7
C-H	[CH]1CCCNC2CC12 + [H]	94.8
N-H	C1CCC2CC2[N]C1 + [H]	91.0
C-H	[CH]1CCCC2CC2N1 + [H]	89.5

C1CCC2CC2SC1

bond	radicals formed	bond dissociation enthalpy (kcal/mol)
C-H	[CH]1C2CCCCSC12 + [H]	108.3
C-H	C1CC[C]2CC2SC1 + [H]	104.7
C-H	C1CCC2C[C]2SC1 + [H]	98.7
C-H	[CH]1CCSC2CC2C1 + [H]	98.1
C-H	[CH]1CCCSC2CC12 + [H]	96.9
C-H	[CH]1CCC2CC2SC1 + [H]	96.9
C-H	[CH]1CCCC2CC2S1 + [H]	92.7

C1CCC2CCC2C1

bond	radicals formed	bond dissociation enthalpy (kcal/mol)
C-H	[CH]1CC2CCCCC12 + [H]	100.7
C-H	[CH]1CCC2CCC2C1 + [H]	98.8
C-H	C1CCC2CC[C]2C1 + [H]	98.0
C-H	[CH]1CCCC2CCC12 + [H]	96.7